Calculated geometry (gas phase, Å, at the energy minimum):

24
C7H14NOP
H 2.7238 -1.5981 0.6963
C 0.7257 -1.3584 0.1154
H 2.2227 0.0711 0.5770
H 1.2251 -1.8599 2.7282
P -0.8802 0.9630 -1.0719
H 2.5728 -0.7594 2.9584
H -0.2563 2.6199 -2.7365
H -1.4401 1.4809 -3.4143
O -0.2426 -1.9299 0.5619
N 0.8987 -1.1640 -1.2692
C 1.9088 -0.9113 0.9382
H 1.0508 1.1928 2.5476
C -1.1587 2.0477 -2.5261
H -1.9546 2.7535 -2.2928
H 0.4922 0.2171 3.9062
H -2.3125 -0.8730 -0.4231
H -2.6024 -0.4495 -2.1248
H 0.4435 -0.1406 -2.9441
C 1.6265 -0.8910 2.4320
H -3.2520 0.5770 -0.8291
C -2.4134 -0.0511 -1.1282
C 0.2670 -0.2369 -1.8705
H -0.3038 0.0854 2.3393
C 0.6591 0.2148 2.8301

Structure: CCCC(=O)/N=C\P(C)C